Calculated conformers (gas phase, atoms numbered as in the SMILES, hydrogens last, from a machine-learned potential, ±0.4 kJ/mol)

CS[C@H]1OCC[C@@H](C(=O)N[C@@H]2Cc3ccccc3N2)CO1:

{"conformer": "1", "shape": "C1-S2-C3-O4 -71°; C6-C7-C8-O9 -57°; C7-C8-N10-C11 -170°; C8-N10-C11-C12 -180°; hydrogen bond N10-H···O21 1.95 Å", "delta_e_kj_per_mol": 0.00}
{"conformer": "2", "shape": "C1-S2-C3-O4 61°; C6-C7-C8-O9 -5°; C7-C8-N10-C11 -172°; C8-N10-C11-C12 -78°", "delta_e_kj_per_mol": 5.05}
{"conformer": "3", "shape": "C1-S2-C3-O4 177°; C6-C7-C8-O9 -113°; C7-C8-N10-C11 176°; C8-N10-C11-C12 -81°", "delta_e_kj_per_mol": 6.47}
{"conformer": "4", "shape": "C1-S2-C3-O4 -175°; C6-C7-C8-O9 -179°; C7-C8-N10-C11 173°; C8-N10-C11-C12 -69°", "delta_e_kj_per_mol": 9.69}
{"conformer": "5", "shape": "C1-S2-C3-O4 -61°; C6-C7-C8-O9 -93°; C7-C8-N10-C11 -176°; C8-N10-C11-C12 -96°; hydrogen bond N10-H···O21 2.05 Å", "delta_e_kj_per_mol": 14.21}

CS[C@H]1OCC[C@H](C(=O)c2nccc(NC=O)n2)S1:

{"conformer": "1", "shape": "C1-S2-C3-O4 -53°; C6-C7-C8-O9 -9°; C7-C8-C10-N11 154°; C13-C14-N15-C16 1°; C14-N15-C16-O17 0°; S2 on C3 equatorial; C8 on C7 axial", "delta_e_kj_per_mol": 0.00}
{"conformer": "2", "shape": "C1-S2-C3-O4 -53°; C6-C7-C8-O9 -12°; C7-C8-C10-N11 -26°; C13-C14-N15-C16 -178°; C14-N15-C16-O17 179°; S2 on C3 equatorial; C8 on C7 axial", "delta_e_kj_per_mol": 2.53}
{"conformer": "3", "shape": "C1-S2-C3-O4 -55°; C6-C7-C8-O9 -83°; C7-C8-C10-N11 -10°; C13-C14-N15-C16 1°; C14-N15-C16-O17 0°; S2 on C3 equatorial; C8 on C7 axial", "delta_e_kj_per_mol": 5.46}
{"conformer": "4", "shape": "C1-S2-C3-O4 72°; C6-C7-C8-O9 -88°; C7-C8-C10-N11 -6°; C13-C14-N15-C16 2°; C14-N15-C16-O17 -1°; S2 on C3 equatorial; C8 on C7 axial", "delta_e_kj_per_mol": 10.21}
{"conformer": "5", "shape": "C1-S2-C3-O4 161°; C6-C7-C8-O9 -89°; C7-C8-C10-N11 -6°; C13-C14-N15-C16 1°; C14-N15-C16-O17 0°; S2 on C3 equatorial; C8 on C7 axial", "delta_e_kj_per_mol": 13.71}

CS[C@H]1OCC[C@](Cl)(C=O)[C@H](S)[C@@]1(S)C(C)(C)CO:

{"conformer": "1", "shape": "C1-S2-C3-O4 64°; C6-C7-C9-O10 -21°; C7-C11-S12-H30 -72°; C11-C13-S14-H31 -93°; C11-C13-C15-C16 33°", "delta_e_kj_per_mol": 0.00}
{"conformer": "2", "shape": "C1-S2-C3-O4 64°; C6-C7-C9-O10 10°; C7-C11-S12-H30 57°; C11-C13-S14-H31 -92°; C11-C13-C15-C16 -78°", "delta_e_kj_per_mol": 4.07}
{"conformer": "3", "shape": "C1-S2-C3-O4 52°; C6-C7-C9-O10 101°; C7-C11-S12-H30 49°; C11-C13-S14-H31 66°; C11-C13-C15-C16 158°", "delta_e_kj_per_mol": 5.15}
{"conformer": "4", "shape": "C1-S2-C3-O4 94°; C6-C7-C9-O10 17°; C7-C11-S12-H30 145°; C11-C13-S14-H31 175°; C11-C13-C15-C16 -152°; hydrogen bond O19-H···O4 2.00 Å", "delta_e_kj_per_mol": 6.69}
{"conformer": "5", "shape": "C1-S2-C3-O4 54°; C6-C7-C9-O10 95°; C7-C11-S12-H30 -81°; C11-C13-S14-H31 -90°; C11-C13-C15-C16 35°", "delta_e_kj_per_mol": 10.61}

CS[C@H]1OCC[C@](Cl)(C=O)[C@@H](S)[C@]1(S)C(C)(C)CO:

{"conformer": "1", "shape": "C1-S2-C3-O4 52°; C6-C7-C9-O10 -53°; C7-C11-S12-H30 52°; C11-C13-S14-H31 151°; C11-C13-C15-C16 38°", "delta_e_kj_per_mol": 0.00}
{"conformer": "2", "shape": "C1-S2-C3-O4 51°; C6-C7-C9-O10 -54°; C7-C11-S12-H30 57°; C11-C13-S14-H31 150°; C11-C13-C15-C16 159°", "delta_e_kj_per_mol": 2.65}
{"conformer": "3", "shape": "C1-S2-C3-O4 55°; C6-C7-C9-O10 -46°; C7-C11-S12-H30 55°; C11-C13-S14-H31 160°; C11-C13-C15-C16 47°", "delta_e_kj_per_mol": 3.22}
{"conformer": "4", "shape": "C1-S2-C3-O4 116°; C6-C7-C9-O10 -58°; C7-C11-S12-H30 -77°; C11-C13-S14-H31 60°; C11-C13-C15-C16 166°", "delta_e_kj_per_mol": 13.83}
{"conformer": "5", "shape": "C1-S2-C3-O4 63°; C6-C7-C9-O10 -19°; C7-C11-S12-H30 94°; C11-C13-S14-H31 -51°; C11-C13-C15-C16 -51°", "delta_e_kj_per_mol": 14.67}

CS[C@H]1OCC[C@H](OCc2nnns2)[C@H]1C(C)=O:

{"conformer": "1", "shape": "C1-S2-C3-O4 59°; C6-C7-O8-C9 108°; C7-O8-C9-C10 174°; O8-C9-C10-N11 169°; C7-C15-C16-C17 -170°; S2 on C3 axial; O8 on C7 equatorial; C16 on C15 equatorial", "delta_e_kj_per_mol": 0.00}
{"conformer": "2", "shape": "C1-S2-C3-O4 59°; C6-C7-O8-C9 112°; C7-O8-C9-C10 -72°; O8-C9-C10-N11 104°; C7-C15-C16-C17 -169°; S2 on C3 axial; O8 on C7 equatorial; C16 on C15 equatorial", "delta_e_kj_per_mol": 2.22}
{"conformer": "3", "shape": "C1-S2-C3-O4 59°; C6-C7-O8-C9 121°; C7-O8-C9-C10 -62°; O8-C9-C10-N11 -47°; C7-C15-C16-C17 -168°; S2 on C3 axial; O8 on C7 equatorial; C16 on C15 equatorial", "delta_e_kj_per_mol": 7.32}
{"conformer": "4", "shape": "C1-S2-C3-O4 65°; C6-C7-O8-C9 74°; C7-O8-C9-C10 79°; O8-C9-C10-N11 -86°; C7-C15-C16-C17 19°; S2 on C3 axial; O8 on C7 equatorial; C16 on C15 equatorial", "delta_e_kj_per_mol": 7.68}

CS[C@H]1OCC[C@H](OCc2nnns2)[C@@H]1C(C)=O:

{"conformer": "1", "shape": "C1-S2-C3-O4 56°; C6-C7-O8-C9 165°; C7-O8-C9-C10 171°; O8-C9-C10-N11 155°; C7-C15-C16-C17 -75°; S2 on C3 axial; O8 on C7 equatorial; C16 on C15 axial", "delta_e_kj_per_mol": 0.00}
{"conformer": "2", "shape": "C1-S2-C3-O4 67°; C6-C7-O8-C9 76°; C7-O8-C9-C10 72°; O8-C9-C10-N11 -142°; C7-C15-C16-C17 -100°; S2 on C3 equatorial; O8 on C7 axial; C16 on C15 equatorial", "delta_e_kj_per_mol": 0.92}
{"conformer": "3", "shape": "C1-S2-C3-O4 56°; C6-C7-O8-C9 166°; C7-O8-C9-C10 -73°; O8-C9-C10-N11 146°; C7-C15-C16-C17 -70°; S2 on C3 axial; O8 on C7 equatorial; C16 on C15 axial", "delta_e_kj_per_mol": 2.23}
{"conformer": "4", "shape": "C1-S2-C3-O4 56°; C6-C7-O8-C9 65°; C7-O8-C9-C10 164°; O8-C9-C10-N11 171°; C7-C15-C16-C17 110°; S2 on C3 axial; O8 on C7 equatorial; C16 on C15 axial", "delta_e_kj_per_mol": 2.95}
{"conformer": "5", "shape": "C1-S2-C3-O4 119°; C6-C7-O8-C9 96°; C7-O8-C9-C10 76°; O8-C9-C10-N11 -106°; C7-C15-C16-C17 82°; S2 on C3 equatorial; O8 on C7 axial; C16 on C15 equatorial", "delta_e_kj_per_mol": 5.05}